**Conformers (calculated, isolated molecules, atoms numbered as in the SMILES, hydrogens last, from a machine-learned potential, ±0.1 kcal/mol)**

FC(F)/C=C/[C@]12CCCCC[C@H]1CC2:

{"conformer": "1", "shape": "F1-C2-C4-C5 -121°; C4-C5-C6-C7 124°", "delta_e_kcal_per_mol": 0.00}
{"conformer": "2", "shape": "F1-C2-C4-C5 -121°; C4-C5-C6-C7 -128°", "delta_e_kcal_per_mol": 0.40}
{"conformer": "3", "shape": "F1-C2-C4-C5 -126°; C4-C5-C6-C7 120°", "delta_e_kcal_per_mol": 0.92}
{"conformer": "4", "shape": "F1-C2-C4-C5 -125°; C4-C5-C6-C7 -128°", "delta_e_kcal_per_mol": 1.31}
{"conformer": "5", "shape": "F1-C2-C4-C5 125°; C4-C5-C6-C7 117°", "delta_e_kcal_per_mol": 2.37}

FC(F)/C=C\[C@]12CCCCC[C@H]1CC2:

{"conformer": "1", "shape": "F1-C2-C4-C5 122°; C4-C5-C6-C7 -81°", "delta_e_kcal_per_mol": 0.00}
{"conformer": "2", "shape": "F1-C2-C4-C5 124°; C4-C5-C6-C7 -74°", "delta_e_kcal_per_mol": 0.99}
{"conformer": "3", "shape": "F1-C2-C4-C5 128°; C4-C5-C6-C7 119°", "delta_e_kcal_per_mol": 2.03}
{"conformer": "4", "shape": "F1-C2-C4-C5 131°; C4-C5-C6-C7 178°", "delta_e_kcal_per_mol": 2.08}
{"conformer": "5", "shape": "F1-C2-C4-C5 -121°; C4-C5-C6-C7 -82°", "delta_e_kcal_per_mol": 2.18}